# Bond lengths and angles of O=C(N[C@@H]1C[C@H](/N=C\c2nn[nH]n2)C1(Br)Br)N1CCCCCSC1 (computed, isolated molecules, atoms numbered as in the SMILES, hydrogens last)

{"bond": "O1=C2", "length_angstrom": 1.220}
{"bond": "C2-N3", "length_angstrom": 1.383}
{"bond": "N3-C4", "length_angstrom": 1.435}
{"bond": "C4-C5", "length_angstrom": 1.546}
{"bond": "C5-C6", "length_angstrom": 1.545}
{"bond": "C6-N7", "length_angstrom": 1.447}
{"bond": "N7=C8", "length_angstrom": 1.272}
{"bond": "C8-C9", "length_angstrom": 1.466}
{"bond": "C9:N10", "length_angstrom": 1.359}
{"bond": "N10:N11", "length_angstrom": 1.304}
{"bond": "N11:N12", "length_angstrom": 1.321}
{"bond": "N12:N13", "length_angstrom": 1.316}
{"bond": "C6-C14", "length_angstrom": 1.564}
{"bond": "C14-Br15", "length_angstrom": 1.924}
{"bond": "C14-Br16", "length_angstrom": 1.935}
{"bond": "C2-N17", "length_angstrom": 1.375}
{"bond": "N17-C18", "length_angstrom": 1.464}
{"bond": "C18-C19", "length_angstrom": 1.530}
{"bond": "C19-C20", "length_angstrom": 1.533}
{"bond": "C20-C21", "length_angstrom": 1.528}
{"bond": "C21-C22", "length_angstrom": 1.533}
{"bond": "C22-S23", "length_angstrom": 1.808}
{"bond": "S23-C24", "length_angstrom": 1.836}
{"bond": "C14-C4", "length_angstrom": 1.564}
{"bond": "C24-N17", "length_angstrom": 1.434}
{"bond": "N13:C9", "length_angstrom": 1.332}
{"bond": "N3-H25", "length_angstrom": 1.014}
{"bond": "C4-H26", "length_angstrom": 1.084}
{"bond": "C5-H27", "length_angstrom": 1.086}
{"bond": "C5-H28", "length_angstrom": 1.086}
{"bond": "C6-H29", "length_angstrom": 1.086}
{"bond": "C8-H30", "length_angstrom": 1.086}
{"bond": "N12-H31", "length_angstrom": 1.006}
{"bond": "C18-H32", "length_angstrom": 1.091}
{"bond": "C18-H33", "length_angstrom": 1.087}
{"bond": "C19-H34", "length_angstrom": 1.091}
{"bond": "C19-H35", "length_angstrom": 1.091}
{"bond": "C20-H36", "length_angstrom": 1.093}
{"bond": "C20-H37", "length_angstrom": 1.093}
{"bond": "C21-H38", "length_angstrom": 1.090}
{"bond": "C21-H39", "length_angstrom": 1.090}
{"bond": "C22-H40", "length_angstrom": 1.089}
{"bond": "C22-H41", "length_angstrom": 1.088}
{"bond": "C24-H42", "length_angstrom": 1.086}
{"bond": "C24-H43", "length_angstrom": 1.090}

{"angle": "O1-C2-N3", "value_degrees": 122.7}
{"angle": "O1-C2-N17", "value_degrees": 121.9}
{"angle": "N3-C2-N17", "value_degrees": 115.3}
{"angle": "C2-N3-C4", "value_degrees": 116.9}
{"angle": "N3-C4-C5", "value_degrees": 112.1}
{"angle": "N3-C4-C14", "value_degrees": 114.6}
{"angle": "C5-C4-C14", "value_degrees": 86.7}
{"angle": "C4-C5-C6", "value_degrees": 90.4}
{"angle": "C5-C6-N7", "value_degrees": 108.6}
{"angle": "C5-C6-C14", "value_degrees": 86.7}
{"angle": "N7-C6-C14", "value_degrees": 110.5}
{"angle": "C6-N7-C8", "value_degrees": 121.1}
{"angle": "N7-C8-C9", "value_degrees": 129.5}
{"angle": "C8-C9-N10", "value_degrees": 127.9}